Calculated positions (Å), relaxed molecules. Atoms in the order of the SMILES, hydrogens last

atom x y z
C1 0.546 2.300 1.420
C2 -0.401 1.523 0.901
C3 -0.213 0.675 -0.329
C4 -1.175 1.065 -1.366
C5 -1.989 1.374 -2.201
C6 -2.963 1.758 -3.220
C7 -0.378 -0.820 -0.007
C8 0.681 -1.324 0.975
C9 2.061 -1.287 0.386
C10 3.079 -0.612 0.915
C11 0.363 -2.733 1.431
F12 0.305 -3.581 0.367
F13 -0.855 -2.776 2.034
H14 0.364 2.889 2.309
H15 1.523 2.373 0.962
H16 -1.379 1.466 1.367
H17 0.798 0.843 -0.709
H18 -3.782 1.041 -3.261
H19 -2.495 1.795 -4.201
H20 -3.380 2.739 -3.004
H21 -0.318 -1.390 -0.934
H22 -1.373 -0.983 0.408
H23 0.667 -0.707 1.876
H24 2.205 -1.852 -0.529
H25 4.055 -0.613 0.453
H26 2.955 -0.033 1.822
H27 1.098 -3.129 2.132

Bonds of each atom but hydrogen, with their lengths:
C1: C2 1.330, H14 1.082, H15 1.081
C2: C1 1.330, C3 1.506, H16 1.085
C3: C2 1.506, C4 1.467, C7 1.538, H17 1.093
C4: C3 1.467, C5 1.206
C5: C4 1.206, C6 1.461
C6: C5 1.461, H18 1.089, H19 1.088, H20 1.088
C7: C3 1.538, C8 1.530, H21 1.090, H22 1.090
C8: C7 1.530, C9 1.501, C11 1.515, H23 1.092
C9: C8 1.501, C10 1.331, H24 1.085
C10: C9 1.331, H25 1.080, H26 1.083
C11: C8 1.515, F12 1.362, F13 1.360, H27 1.090
F12: C11 1.362
F13: C11 1.360

Double bonds: C1=C2, C9=C10
Triple bond: C4#C5

SMILES: C=C[C@H](C#CC)C[C@H](C=C)C(F)F


atom x y z
O1 -1.286 -1.447 -1.383
N2 -0.222 -0.955 -1.612
C3 0.285 -0.022 -0.495
C4 -0.571 0.000 0.749
C5 -0.137 -1.041 1.743
F6 1.102 -0.799 2.196
F7 -0.949 -1.072 2.801
F8 -0.120 -2.270 1.211
C9 0.381 1.338 -1.153
O10 -0.332 2.269 -0.897
O11 1.350 1.362 -2.077
H12 1.298 -0.383 -0.320
H13 -0.511 0.972 1.232
H14 -1.612 -0.187 0.494
H15 1.326 2.236 -2.488

Bonds of each atom but hydrogen, with their lengths:
O1: N2 1.194
N2: O1 1.194, C3 1.541
C3: N2 1.541, C4 1.510, C9 1.514, H12 1.090
C4: C3 1.510, C5 1.503, H13 1.087, H14 1.088
C5: C4 1.503, F6 1.341, F7 1.334, F8 1.339
F6: C5 1.341
F7: C5 1.334
F8: C5 1.339
C9: C3 1.514, O10 1.200, O11 1.339
O10: C9 1.200
O11: C9 1.339, H15 0.966

Double bonds: O1=N2, C9=O10

SMILES: O=N[C@H](CC(F)(F)F)C(=O)O


atom x y z
C1 0.532 1.297 1.623
S2 0.150 -0.463 1.570
C3 0.525 -0.770 -0.163
N4 -0.391 -0.055 -1.037
C5 -1.154 -0.766 -1.733
Cl6 -2.313 -0.055 -2.795
H7 1.589 1.465 1.426
H8 0.297 1.642 2.627
H9 -0.075 1.834 0.901
H10 1.535 -0.420 -0.375
H11 0.488 -1.855 -0.294
H12 -1.182 -1.855 -1.750

Bonds of each atom but hydrogen, with their lengths:
C1: S2 1.802, H7 1.088, H8 1.087, H9 1.085
S2: C1 1.802, C3 1.799
C3: S2 1.799, N4 1.454, H10 1.090, H11 1.094
N4: C3 1.454, C5 1.254
C5: N4 1.254, Cl6 1.725, H12 1.089
Cl6: C5 1.725

Double bond: N4=C5

SMILES: CSC/N=C/Cl


atom x y z
C1 -1.776 -0.208 -1.727
C2 -1.208 -0.394 -0.671
B3 -0.481 -0.604 0.628
C4 0.903 0.078 0.943
C5 1.463 0.926 -0.101
N6 1.896 1.596 -0.939
H7 -2.268 -0.043 -2.655
H8 -0.944 -1.305 1.468
H9 1.621 -0.708 1.194
H10 0.793 0.661 1.862

Bonds of each atom but hydrogen, with their lengths:
C1: C2 1.213, H7 1.063
C2: C1 1.213, B3 1.503
B3: C2 1.503, C4 1.575, H8 1.188
C4: B3 1.575, C5 1.457, H9 1.094, H10 1.094
C5: C4 1.457, N6 1.157
N6: C5 1.157

Triple bonds: C1#C2, C5#N6

SMILES: C#CBCC#N


atom x y z
C1 -0.093 -2.597 0.058
N2 0.904 -1.543 0.044
C3 0.567 -0.346 0.306
C4 -0.846 0.064 0.686
C5 -1.829 -0.146 -0.439
O6 -1.564 -0.115 -1.612
O7 -3.069 -0.348 0.037
C8 -4.071 -0.511 -0.975
C9 1.617 0.753 0.245
C10 1.174 1.818 -0.766
C11 1.767 1.389 1.632
C12 2.964 0.187 -0.189
H13 0.391 -3.532 0.329
H14 -0.929 -2.428 0.744
H15 -0.496 -2.710 -0.950
H16 -1.190 -0.483 1.563
H17 -0.889 1.120 0.942
H18 -4.122 0.376 -1.602
H19 -5.002 -0.658 -0.440
H20 -3.842 -1.373 -1.595
H21 1.020 1.377 -1.750
H22 1.944 2.586 -0.843
H23 0.247 2.310 -0.469
H24 2.103 0.650 2.360
H25 0.834 1.824 1.991
H26 2.508 2.187 1.590
H27 3.703 0.989 -0.207
H28 2.898 -0.254 -1.182
H29 3.301 -0.590 0.493

Bonds of each atom but hydrogen, with their lengths:
C1: N2 1.451, H13 1.087, H14 1.095, H15 1.091
N2: C1 1.451, C3 1.271
C3: N2 1.271, C4 1.520, C9 1.521
C4: C3 1.520, C5 1.509, H16 1.089, H17 1.087
C5: C4 1.509, O6 1.203, O7 1.343
O6: C5 1.203
O7: C5 1.343, C8 1.433
C8: O7 1.433, H18 1.087, H19 1.084, H20 1.086
C9: C3 1.521, C10 1.534, C11 1.533, C12 1.524
C10: C9 1.534, H21 1.089, H22 1.090, H23 1.091
C11: C9 1.533, H24 1.090, H25 1.090, H26 1.090
C12: C9 1.524, H27 1.091, H28 1.089, H29 1.087

Double bonds: N2=C3, C5=O6

SMILES: C/N=C(\CC(=O)OC)C(C)(C)C


atom x y z
O1 -1.549 0.425 2.449
N2 -0.752 0.224 1.545
O3 0.440 -0.020 1.696
C4 -1.272 0.280 0.184
C5 -0.470 0.066 -0.853
Si6 1.369 -0.326 -0.802
H7 -2.327 0.505 0.176
H8 -0.958 0.131 -1.819
H9 2.139 0.788 -0.232
H10 1.748 -0.473 -2.224
H11 1.630 -1.601 -0.120

Bonds of each atom but hydrogen, with their lengths:
O1: N2 1.222
N2: O1 1.222, O3 1.226, C4 1.458
O3: N2 1.226
C4: N2 1.458, C5 1.328, H7 1.079
C5: C4 1.328, Si6 1.881, H8 1.084
Si6: C5 1.881, H9 1.469, H10 1.479, H11 1.469

Double bonds: O1=N2, C4=C5

SMILES: O=[N+]([O-])/C=C\[SiH3]


atom x y z
C1 -0.166 2.273 0.206
S2 -0.145 1.170 -1.220
C3 -0.167 -0.468 -0.425
C4 -1.383 -0.668 0.468
N5 -2.611 -0.529 -0.298
C6 1.119 -0.774 0.334
C7 2.332 -0.842 -0.552
F8 3.432 -1.112 0.203
F9 2.200 -1.869 -1.438
H10 -1.096 2.191 0.762
H11 0.680 2.101 0.868
H12 -0.089 3.280 -0.197
H13 -0.259 -1.148 -1.275
H14 -1.307 0.009 1.328
H15 -1.339 -1.685 0.863
H16 -3.420 -0.611 0.300
H17 -2.641 0.382 -0.741
H18 1.305 -0.026 1.104
H19 1.031 -1.743 0.831
H20 2.522 0.065 -1.122

Bonds of each atom but hydrogen, with their lengths:
C1: S2 1.803, H10 1.087, H11 1.088, H12 1.087
S2: C1 1.803, C3 1.821
C3: S2 1.821, C4 1.522, C6 1.524, H13 1.092
C4: C3 1.522, N5 1.454, H14 1.097, H15 1.092
N5: C4 1.454, H16 1.009, H17 1.013
C6: C3 1.524, C7 1.504, H18 1.089, H19 1.093
C7: C6 1.504, F8 1.361, F9 1.363, H20 1.088
F8: C7 1.361
F9: C7 1.363

SMILES: CS[C@H](CN)CC(F)F


atom x y z
C1 2.208 -1.309 0.697
C2 1.450 -0.992 -0.355
C3 0.841 -2.027 -1.251
C4 1.187 0.449 -0.721
C5 -0.282 0.757 -0.836
N6 -0.930 0.852 -1.943
O7 -0.116 0.627 -3.059
C8 -1.071 0.950 0.376
C9 -0.641 0.859 1.676
C10 -1.677 1.096 2.617
C11 -2.872 1.360 2.010
S12 -2.753 1.324 0.303
H13 2.418 -2.341 0.945
H14 2.643 -0.546 1.327
H15 -0.246 -1.927 -1.276
H16 1.089 -3.031 -0.914
H17 1.191 -1.900 -2.276
H18 1.628 1.106 0.029
H19 1.650 0.669 -1.681
H20 -0.730 0.767 -3.782
H21 0.373 0.612 1.945
H22 -1.542 1.068 3.687
H23 -3.817 1.577 2.479

Bonds of each atom but hydrogen, with their lengths:
C1: C2 1.335, H13 1.082, H14 1.081
C2: C1 1.335, C3 1.498, C4 1.510
C3: C2 1.498, H15 1.092, H16 1.088, H17 1.091
C4: C2 1.510, C5 1.505, H18 1.090, H19 1.088
C5: C4 1.505, N6 1.286, C8 1.459
N6: C5 1.286, O7 1.400
O7: N6 1.400, H20 0.959
C8: C5 1.459, C9 1.372, S12 1.725
C9: C8 1.372, C10 1.419, H21 1.078
C10: C9 1.419, C11 1.366, H22 1.079
C11: C10 1.366, S12 1.712, H23 1.077
S12: C8 1.725, C11 1.712

Double bonds: C1=C2, C5=N6
Aromatic bonds: C8:C9, C8:S12, C9:C10, C10:C11, C11:S12

SMILES: C=C(C)C/C(=N\O)c1cccs1